**Computed bond strengths of C#CC1CCC(C)(F)CC1CN (isolated molecules, 298.15 K, machine-learned potential, ±2 kJ/mol)**

| bond | radicals formed | bond dissociation enthalpy (kJ/mol) |
| --- | --- | --- |
| C-C | C#CC1[CH]CC(C)(F)CC1 + [CH2]N | 350 |
| C-N | C#CC1CCC(C)(F)CC1[CH2] + amino radical ([NH2]) | 361 |
| C-H | C#C[C]1CCC(C)(F)CC1CN + hydrogen atom ([H]) | 366 |
| C-C | C#CC1CC[C](F)CC1CN + methyl radical ([CH3]) | 387 |
| C-H | C#CC1CCC(C)(F)CC1[CH]N + hydrogen atom ([H]) | 387 |
| C-H | C#CC1CCC(C)(F)C[C]1CN + hydrogen atom ([H]) | 414 |
| N-H | C#CC1CCC(C)(F)CC1C[NH] + hydrogen atom ([H]) | 415 |
| C-H | C#CC1[CH]CC(C)(F)CC1CN + hydrogen atom ([H]) | 422 |
| C-H | C#CC1C[CH]C(C)(F)CC1CN + hydrogen atom ([H]) | 422 |
| C-H | C#CC1CCC(C)(F)[CH]C1CN + hydrogen atom ([H]) | 422 |
| C-H | C#CC1CCC([CH2])(F)CC1CN + hydrogen atom ([H]) | 433 |
| C-F | C#CC1CC[C](C)CC1CN + fluorine atom ([F]) | 490 |
| C-C | [C]#C + CC1(F)CC[CH]C(CN)C1 | 524 |
| C-H | [C]#CC1CCC(C)(F)CC1CN + hydrogen atom ([H]) | 555 |